Vibrations (computed, gas phase, harmonic)

C=C(CS[C@H]1CCC[C@@H]2C[C@H](N(C)P(C)C)CS[C@H]21)n1cnnn1, C16H28N5PS2:

Harmonic vibrations (cm^-1): 15, 22, 28, 31, 41, 70, 76, 89, 98, 118, 129, 141, 150, 176, 184, 203, 209, 223, 225, 228, 236, 250, 262, 287, 300, 331, 339, 353, 368, 383, 386, 420, 426, 485, 495, 515, 522, 568, 603, 624, 670, 678, 700, 706, 724, 736, 745, 771, 780, 809, 823, 838, 850, 862, 868, 870, 881, 896, 904, 915, 921, 947, 958, 962, 978, 980, 994, 1031, 1032, 1055, 1069, 1090, 1106, 1110, 1119, 1133, 1140, 1145, 1152, 1172, 1184, 1195, 1214, 1229, 1235, 1240, 1255, 1258, 1261, 1271, 1284, 1300, 1306, 1311, 1322, 1324, 1329, 1332, 1360, 1371, 1381, 1386, 1395, 1397, 1410, 1438, 1456, 1459, 1462, 1462, 1464, 1468, 1475, 1479, 1485, 1492, 1492, 1501, 1504, 1513, 1528, 1710, 2995, 2996, 3004, 3010, 3018, 3023, 3023, 3025, 3039, 3040, 3055, 3064, 3065, 3070, 3080, 3084, 3088, 3093, 3102, 3106, 3111, 3118, 3124, 3126, 3139, 3167, 3265, 3296
Zero-point energy: 274.5 kcal/mol
Entropy at 298.15 K (vibrations below 60 cm^-1 counted as 60): 714.2 J/(mol K)
Rotational constants (GHz): 0.401, 0.092, 0.090

Cc1nsc(CC(=O)Nc2cccnc2[C@H](O)c2ccccc2)n1, C17H16N4O2S:

Harmonic vibrations (cm^-1): 22, 28, 42, 57, 67, 71, 82, 87, 118, 140, 154, 197, 201, 218, 228, 264, 287, 316, 340, 354, 368, 377, 397, 413, 431, 472, 494, 506, 572, 579, 595, 599, 621, 627, 659, 671, 684, 689, 712, 730, 750, 785, 793, 819, 838, 842, 864, 869, 903, 938, 939, 952, 971, 993, 999, 1009, 1018, 1019, 1032, 1047, 1053, 1070, 1086, 1106, 1133, 1139, 1173, 1196, 1203, 1204, 1238, 1243, 1252, 1268, 1289, 1318, 1322, 1325, 1352, 1358, 1371, 1404, 1408, 1460, 1464, 1476, 1483, 1487, 1497, 1498, 1533, 1554, 1562, 1629, 1631, 1638, 1654, 1746, 3045, 3054, 3059, 3124, 3132, 3164, 3178, 3181, 3185, 3195, 3205, 3207, 3216, 3243, 3494, 3824
Zero-point energy: 194.7 kcal/mol
Entropy at 298.15 K (vibrations below 60 cm^-1 counted as 60): 630.3 J/(mol K)
Rotational constants (GHz): 0.359, 0.191, 0.174